**Computed isomers (gas phase, 298.15 K, ±0.014 eV)**

C18H27N5O:

isomer	ΔH relative to the lowest isomer listed (eV)
c1nnc2c(n1)[C@@]1(CN[C@@]34CCCC[C@@H]3CCOC4)CCN[C@H]1C2	0.000
c1nnc2c(n1)[C@@]1(CN[C@]34CCCC[C@@H]3CCOC4)CCN[C@@H]1C2	0.589
c1nnc2c(n1)[C@@]1(CN[C@@]34CCCC[C@H]3CCOC4)CCN[C@@H]1C2	0.613
c1nnc2c(n1)[C@@]1(CN[C@@]34CCCC[C@@H]3CCOC4)CCN[C@@H]1C2	0.668

C16H21N3OS2:

isomer	ΔH relative to the lowest isomer listed (eV)
Cc1cc(C(=O)N[C@@H]2C[C@H]3CS[C@H]4CCN[C@@]34CS2)ccn1	0.000
Cc1cc(C(=O)N[C@@H]2C[C@@H]3CS[C@@H]4CCN[C@]34CS2)ccn1	0.019
Cc1cc(C(=O)N[C@@H]2C[C@H]3CS[C@@H]4CCN[C@]34CS2)ccn1	0.068
Cc1cc(C(=O)N[C@@H]2C[C@@H]3CS[C@H]4CCN[C@]34CS2)ccn1	1.319

C5H8F3NS:

isomer	ΔH relative to the lowest isomer listed (eV)
CSC/C=N/CC(F)(F)F	0.000
CSC/C=N\CC(F)(F)F	0.171